Calculated positions (Å) and forces (kJ/mol/Å, ±0.9), one bond to hydrogen stretched or pressed. Atoms in the order of the SMILES, hydrogens last

| molecule | bond | relaxed length (Å) | length (Å) | force on H, away from its neighbour (kJ/mol/Å) | energy above the relaxed shape (kJ/mol) |
| --- | --- | --- | --- | --- | --- |
| CC(C)(C)CC(O)(O)C(=O)O | C3–H17 | 1.092 | 1.005 | 356.9 | 14.3 |

CC(C)(C)CC(O)(O)C(=O)O

| atom | x (Å) | y (Å) | z (Å) | Fx (kJ/mol/Å) | Fy (kJ/mol/Å) | Fz (kJ/mol/Å) |
| --- | --- | --- | --- | --- | --- | --- |
| C1 | -0.164 | -1.168 | 1.799 | -1.6 | 1.4 | 1.6 |
| C2 | -0.704 | -0.678 | 0.455 | -7.1 | 9.4 | 0.1 |
| C3 | -1.780 | -1.657 | -0.017 | -135.1 | 303.0 | 53.8 |
| C4 | -1.345 | 0.697 | 0.638 | 2.7 | -0.9 | 3.2 |
| C5 | 0.397 | -0.680 | -0.620 | 0.9 | -0.8 | -2.2 |
| C6 | 1.437 | 0.428 | -0.618 | 2.2 | 2.2 | 0.9 |
| O7 | 2.383 | 0.072 | -1.614 | -0.2 | -1.1 | 0.0 |
| O8 | 2.056 | 0.571 | 0.618 | -0.7 | 1.5 | -0.5 |
| C9 | 0.920 | 1.814 | -1.036 | 0.6 | -2.5 | 0.4 |
| O10 | 1.276 | 2.827 | -0.485 | 0.6 | 2.0 | 0.8 |
| O11 | 0.123 | 1.792 | -2.103 | -0.2 | -3.5 | -0.5 |
| H12 | -0.976 | -1.220 | 2.527 | 0.1 | -0.4 | -0.7 |
| H13 | 0.607 | -0.508 | 2.185 | 0.8 | -0.4 | -0.1 |
| H14 | 0.262 | -2.167 | 1.699 | 1.0 | -1.6 | 0.2 |
| H15 | -2.237 | -1.319 | -0.948 | -2.3 | 6.0 | 1.9 |
| H16 | -2.566 | -1.750 | 0.735 | -0.6 | 7.0 | -1.6 |
| H17 | -1.391 | -2.570 | -0.173 | 140.6 | -323.4 | -55.3 |
| H18 | -0.637 | 1.424 | 1.039 | -0.6 | 0.3 | -0.4 |
| H19 | -1.746 | 1.078 | -0.302 | 0.0 | 0.2 | -1.2 |
| H20 | -2.170 | 0.625 | 1.347 | 0.8 | -0.2 | -0.4 |
| H21 | 0.966 | -1.609 | -0.545 | -0.3 | 0.5 | -0.4 |
| H22 | -0.057 | -0.670 | -1.612 | 0.1 | 0.0 | 0.7 |
| H23 | 3.205 | 0.515 | -1.385 | -1.3 | 0.0 | 0.0 |
| H24 | 2.178 | 1.521 | 0.758 | 0.1 | -1.5 | -0.2 |
| H25 | -0.073 | 2.710 | -2.325 | -0.6 | 2.8 | -0.3 |